**Bond dissociation enthalpies (calculated, isolated molecules, 298.15 K, ±1.9 kJ/mol)**

**CC(=O)C=NN**

| bond | radicals formed | bond dissociation enthalpy (kJ/mol) |
| --- | --- | --- |
| C-H | CC(=O)[C]=NN + [H] (hydrogen atom) | 438.9 |
| C-H | [CH2]C(=O)C=NN + [H] (hydrogen atom) | 399.9 |
| N-H | CC(=O)C=N[NH] + [H] (hydrogen atom) | 386.8 |
| C-C | C[C]=O (acetyl radical) + [CH]=NN | 375.1 |
| C-C | [CH3] (methyl radical) + NN=C[C]=O | 362.0 |
| N-N | CC(=O)C=[N] + [NH2] (amino radical) | 276.6 |

**C=CCCC(=N)[N+](=O)[O-]**

| bond | radicals formed | bond dissociation enthalpy (kJ/mol) |
| --- | --- | --- |
| C-H | [CH]=CCCC(=N)[N+](=O)[O-] + [H] (hydrogen atom) | 463.2 |
| C-H | C=[C]CCC(=N)[N+](=O)[O-] + [H] (hydrogen atom) | 452.3 |
| C-C | [CH]=C (vinyl radical) + [CH2]CC(=N)[N+](=O)[O-] | 421.4 |
| C-C | [CH2]CC=C + N=[C][N+](=O)[O-] | 417.9 |
| N-H | C=CCCC(=[N])[N+](=O)[O-] + [H] (hydrogen atom) | 416.4 |
| C-H | C=CC[CH]C(=N)[N+](=O)[O-] + [H] (hydrogen atom) | 373.9 |
| C-H | C=C[CH]CC(=N)[N+](=O)[O-] + [H] (hydrogen atom) | 358.9 |
| C-C | [CH2]C=C (allyl radical) + [CH2]C(=N)[N+](=O)[O-] | 277.3 |
| C-N | C=CCC[C]=N + O=[N+][O-] | 248.5 |